**Geometry (computed, gas phase, Å, at the energy minimum)**

35
C12H21NO
O -0.124 -0.434 0.349
C -1.979 -1.133 2.469
H -1.100 3.441 -1.796
H -2.674 -1.634 3.141
H 0.514 -2.386 0.531
H 1.913 -0.147 0.496
C 0.417 0.639 -3.101
C 0.465 -1.392 2.500
H 0.669 -2.352 2.977
H -0.378 -1.198 -2.328
H 1.047 -1.442 -3.321
C 0.270 2.603 -0.167
H -2.499 -0.279 2.042
C -0.058 1.425 -1.905
H -0.991 0.982 -1.543
H -0.295 0.621 -3.929
C -0.147 2.942 -1.632
C -0.063 -1.652 1.093
H -2.102 -2.018 0.448
H 0.648 3.490 -2.139
H 1.392 -0.820 2.507
C 0.609 -0.794 -2.563
H 1.924 1.654 -1.154
H -0.599 2.328 0.429
H -0.577 0.409 3.099
H 0.884 3.318 0.375
H -0.723 -0.891 4.266
C 1.097 -0.053 -0.229
H -1.498 -3.111 1.696
C -1.499 -2.075 1.352
C -0.695 -0.668 3.201
H 2.411 -0.827 -1.575
N 1.431 -0.939 -1.351
H 1.363 1.041 -3.476
C 0.947 1.352 -0.760
SMILES: C1CCC(O[C@H]2NCC[C@@H]3CC[C@H]32)C1